Computed enthalpies of isomers (gas phase, 298.15 K):

**C9H9BrClNO2 (±0.03 eV)**

isomer	enthalpy above the lowest of these (eV)
O=[N+]([O-])c1ccc([C@H](Cl)CCBr)cc1	0.000
O=[N+]([O-])c1ccc([C@H](Br)CCCl)cc1	0.004

**C11H12N2O3 (±0.011 eV)**

isomer	enthalpy above the lowest of these (eV)
C=CO[C@H](N)/C=C/c1ccc([N+](=O)[O-])cc1	0.000
C=CO[C@H](N)/C=C\c1ccc([N+](=O)[O-])cc1	0.042

**C5H11FO3 (±0.018 eV)**

isomer	enthalpy above the lowest of these (eV)
OCCCOCOCF	0.393
COCOCOCCF	0.980
COCCOCOCF	0.915
COC(CF)(OC)OC	0.758
COC(F)(CCO)OC	0.000